## Calculated proton affinity by substituent (isolated molecules, 298.15 K, machine-learned potential, ±0.02 eV)

substituent: molecule; product; proton affinity (eV)
cyano: N#Cc1cnc([N+](=O)[O-])cn1; N#Cc1c[nH+]c([N+](=O)[O-])cn1; 8.018
trifluoromethyl: O=[N+]([O-])c1cnc(C(F)(F)F)cn1; O=[N+]([O-])c1cnc(C(F)(F)F)c[nH+]1; 8.171
fluoro: O=[N+]([O-])c1cnc(F)cn1; O=[N+]([O-])c1cnc(F)c[nH+]1; 8.238
methylsulfonyl: CS(=O)(=O)c1cnc([N+](=O)[O-])cn1; CS(=O)(=O)c1c[nH+]c([N+](=O)[O-])cn1; 8.300
chloro: O=[N+]([O-])c1cnc(Cl)cn1; O=[N+]([O-])c1cnc(Cl)c[nH+]1; 8.341
formyl: O=Cc1cnc([N+](=O)[O-])cn1; O=Cc1c[nH+]c([N+](=O)[O-])cn1; 8.347
carboxy: O=C(O)c1cnc([N+](=O)[O-])cn1; O=C(O)c1c[nH+]c([N+](=O)[O-])cn1; 8.353
bromo: O=[N+]([O-])c1cnc(Br)cn1; O=[N+]([O-])c1cnc(Br)c[nH+]1; 8.377
H: O=[N+]([O-])c1cnccn1; O=[N+]([O-])c1cncc[nH+]1; 8.494
acetyl: CC(=O)c1cnc([N+](=O)[O-])cn1; CC(=O)c1c[nH+]c([N+](=O)[O-])cn1; 8.504
carbamoyl: NC(=O)c1cnc([N+](=O)[O-])cn1; NC(=O)c1c[nH+]c([N+](=O)[O-])cn1; 8.519
ethynyl: C#Cc1cnc([N+](=O)[O-])cn1; C#Cc1c[nH+]c([N+](=O)[O-])cn1; 8.532
methoxycarbonyl: COC(=O)c1cnc([N+](=O)[O-])cn1; COC(=O)c1c[nH+]c([N+](=O)[O-])cn1; 8.541
hydroxy: O=[N+]([O-])c1cnc(O)cn1; O=[N+]([O-])c1cnc(O)c[nH+]1; 8.587
mercapto: O=[N+]([O-])c1cnc(S)cn1; O=[N+]([O-])c1cnc(S)c[nH+]1; 8.603
acetoxy: CC(=O)Oc1cnc([N+](=O)[O-])cn1; CC(=O)Oc1c[nH+]c([N+](=O)[O-])cn1; 8.671
vinyl: C=Cc1cnc([N+](=O)[O-])cn1; C=Cc1c[nH+]c([N+](=O)[O-])cn1; 8.725
ethyl: CCc1cnc([N+](=O)[O-])cn1; CCc1c[nH+]c([N+](=O)[O-])cn1; 8.733
hydroxymethyl: O=[N+]([O-])c1cnc(CO)cn1; O=[N+]([O-])c1cnc(CO)c[nH+]1; 8.769
methoxy: COc1cnc([N+](=O)[O-])cn1; COc1c[nH+]c([N+](=O)[O-])cn1; 8.771
isopropyl: CC(C)c1cnc([N+](=O)[O-])cn1; CC(C)c1c[nH+]c([N+](=O)[O-])cn1; 8.771
methylthio: CSc1cnc([N+](=O)[O-])cn1; CSc1c[nH+]c([N+](=O)[O-])cn1; 8.803
tert-butyl: CC(C)(C)c1cnc([N+](=O)[O-])cn1; CC(C)(C)c1c[nH+]c([N+](=O)[O-])cn1; 8.831
cyclopropyl: O=[N+]([O-])c1cnc(C2CC2)cn1; O=[N+]([O-])c1cnc(C2CC2)c[nH+]1; 8.843
phenyl: O=[N+]([O-])c1cnc(-c2ccccc2)cn1; O=[N+]([O-])c1cnc(-c2ccccc2)c[nH+]1; 8.859
benzyl: O=[N+]([O-])c1cnc(Cc2ccccc2)cn1; O=[N+]([O-])c1cnc(Cc2ccccc2)c[nH+]1; 8.876
aminomethyl: NCc1cnc([N+](=O)[O-])cn1; NCc1c[nH+]c([N+](=O)[O-])cn1; 8.880
amino: Nc1cnc([N+](=O)[O-])cn1; Nc1c[nH+]c([N+](=O)[O-])cn1; 8.894
dimethylamino: CN(C)c1cnc([N+](=O)[O-])cn1; CN(C)c1c[nH+]c([N+](=O)[O-])cn1; 9.173